**Isomers of C4H7NO2S, calculated (gas phase, 298.15 K, machine-learned potential, ±0.18 kcal/mol)**

isomer: relative enthalpy (kcal/mol)
O=N[C@H](S)C[C@H]1CO1: 0.0
O=N[C@H](S)C[C@@H]1CO1: 0.2